Computed reaction enthalpies from bond strengths (isolated molecules, 298.15 K, bond dissociation enthalpies in kJ/mol, ±3 kJ/mol)

NC(=O)c1cccc(OC2CCNC2)c1 + ClCl -> NC(=O)c1cccc(OC2(Cl)CCNC2)c1 + Cl: ΔH -127.9 kJ/mol
  broken: C-H in NC(=O)c1cccc(OC2CCNC2)c1 410.1, Cl-Cl in ClCl 242.0
  formed: C-Cl in NC(=O)c1cccc(OC2(Cl)CCNC2)c1 348.9, H-Cl in Cl 431.1